# Calculated electron affinities of radicals (gas phase, 298.15 K, ±0.5 kcal/mol)

radical              anion                 electron affinity (kcal/mol)
[NH]c1cc(C=O)n[nH]1  [NH-]c1cc(C=O)n[nH]1  49.5
NC1=CC(C=O)=N[N]1    Nc1cc(C=O)n[n-]1      67.1
N#C[C](C=O)CCF       N#C[C-](C=O)CCF       71.4
[NH]C(=O)C(Cl)Cl     [NH-]C(=O)C(Cl)Cl     80.5
NC(=O)[C](Cl)Cl      NC(=O)[C-](Cl)Cl      45.1